# Bond dissociation enthalpy by substituent (computed, gas phase, 298.15 K, machine-learned potential, ±2 kJ/mol)

| substituent | molecule | product | bond dissociation enthalpy (kJ/mol) |
| --- | --- | --- | --- |
| tert-butyl | CC(C)(C)C(CCCO)N=O | CC(C)(C)[C](CCCO)N=O + [H] | 278 |
| mercapto | O=NC(S)CCCO | O=N[C](S)CCCO + [H] | 280 |
| 2-oxopropyl | CC(=O)CC(CCCO)N=O | CC(=O)C[C](CCCO)N=O + [H] | 282 |
| carbamoyl | NC(=O)C(CCCO)N=O | NC(=O)[C](CCCO)N=O + [H] | 286 |
| hydroxy | O=NC(O)CCCO | O=N[C](O)CCCO + [H] | 287 |
| allyl | C=CCC(CCCO)N=O | C=CC[C](CCCO)N=O + [H] | 289 |
| trifluoromethyl | O=NC(CCCO)C(F)(F)F | O=N[C](CCCO)C(F)(F)F + [H] | 289 |
| H | O=NCCCCO | O=N[CH]CCCO + [H] | 293 |